Bond lengths and angles (calculated, isolated molecules, atoms numbered as in the SMILES, hydrogens last):

CC/C=C(/C)NC(C)=O:

bond: length (Å)
C1-C2: 1.530
C2-C3: 1.500
C3=C4: 1.341
C4-C5: 1.496
C4-N6: 1.412
N6-C7: 1.371
C7-C8: 1.512
C7=O9: 1.214
C1-H10: 1.091
C1-H11: 1.089
C1-H12: 1.090
C2-H13: 1.090
C2-H14: 1.093
C3-H15: 1.082
C5-H16: 1.086
C5-H17: 1.090
C5-H18: 1.087
N6-H19: 1.004
C8-H20: 1.086
C8-H21: 1.089
C8-H22: 1.088

angle: value (degrees)
C1-C2-C3: 112.8
C2-C3-C4: 125.6
C3-C4-C5: 122.8
C3-C4-N6: 119.4
C5-C4-N6: 117.7
C4-N6-C7: 127.6
N6-C7-C8: 114.1
N6-C7-O9: 124.1
C8-C7-O9: 121.8

CC/C=C(\C)NC(C)=O:

bond: length (Å)
C1-C2: 1.528
C2-C3: 1.498
C3=C4: 1.339
C4-C5: 1.500
C4-N6: 1.415
N6-C7: 1.369
C7-C8: 1.513
C7=O9: 1.216
C1-H10: 1.090
C1-H11: 1.089
C1-H12: 1.090
C2-H13: 1.089
C2-H14: 1.092
C3-H15: 1.080
C5-H16: 1.092
C5-H17: 1.092
C5-H18: 1.084
N6-H19: 1.004
C8-H20: 1.085
C8-H21: 1.089
C8-H22: 1.090

angle: value (degrees)
C1-C2-C3: 111.8
C2-C3-C4: 125.6
C3-C4-C5: 126.0
C3-C4-N6: 123.5
C5-C4-N6: 110.6
C4-N6-C7: 129.4
N6-C7-C8: 113.8
N6-C7-O9: 124.2
C8-C7-O9: 122.0